## Geometry and vibrations of O/N=C/[C@H]1C[C@@H]2CCSC[C@H]2C1, C9H15NOS (computed, isolated molecules, Å, at the energy minimum)

27
O/N=C/[C@H]1C[C@@H]2CCSC[C@H]2C1 C9H15NOS
C 0.7395 0.2147 1.4932
H -1.4535 -2.3395 -0.7462
H 0.6115 0.7011 -2.5606
H 2.5122 0.1911 0.1860
H 1.9223 -0.4821 -2.5972
O 0.9856 2.9478 3.8547
S -0.0958 -1.4890 -3.2698
H 1.4674 2.9326 4.6840
H -1.4662 0.1282 1.6522
H 0.9726 -1.5865 -0.5804
C 1.4436 0.3905 0.1244
H -0.6851 -1.4358 1.4886
H -1.0386 0.6727 -0.6658
C -0.6511 -0.3973 1.1545
C -0.7554 -0.3466 -0.3681
C -1.7161 -1.1658 -2.5319
H -2.3916 -1.8773 -3.0046
H 1.3088 -0.4698 2.1198
H 0.0518 2.3222 1.7977
H -2.0391 -0.1618 -2.8145
H -2.7412 -1.1382 -0.6461
C 0.6920 -0.5523 -0.8096
C 0.8878 -0.3222 -2.2936
C -1.7272 -1.3161 -1.0144
C 0.6302 1.5047 2.2285
N 1.2151 1.6561 3.3488
H 1.3208 1.4187 -0.2297

Harmonic vibrations (cm^-1): 23, 62, 123, 169, 197, 238, 264, 282, 284, 323, 382, 391, 435, 473, 499, 520, 594, 653, 688, 763, 788, 840, 878, 894, 918, 943, 957, 978, 997, 1030, 1049, 1069, 1081, 1098, 1117, 1141, 1153, 1172, 1222, 1232, 1254, 1269, 1278, 1288, 1296, 1317, 1318, 1327, 1346, 1353, 1362, 1398, 1410, 1447, 1469, 1475, 1485, 1496, 1504, 1703, 2974, 3012, 3022, 3025, 3032, 3038, 3045, 3072, 3084, 3093, 3098, 3099, 3106, 3108, 3848
Zero-point energy: 146.3 kcal/mol
Entropy at 298.15 K (vibrations below 60 cm^-1 counted as 60): 443.1 J/(mol K)
Rotational constants (GHz): 2.403, 0.345, 0.319